**Geometry and vibrations (computed, gas phase, Å, at the energy minimum)**

**CCOc1ccnc([C@@H](O)[C@@H]2CN[C@H]3SCCC[C@H]3C2)n1, C15H23N3O2S**

44
CCOc1ccnc([C@@H](O)[C@@H]2CN[C@H]3SCCC[C@H]3C2)n1
C 1.05 0.90 0.15
H 0.41 -2.51 0.60
C -0.47 0.22 -3.96
C 3.03 -0.53 1.73
H -3.85 2.10 -0.98
C 2.09 -2.29 3.62
H -6.05 1.20 -1.76
H 2.61 -0.05 -0.97
C 2.17 -1.31 0.73
H 0.11 0.64 0.64
C -0.17 1.27 -1.99
H 1.07 -0.88 -1.08
O 0.08 3.06 -0.41
H -0.03 -0.16 -4.88
C -1.81 0.08 -3.73
H 1.62 2.25 -1.44
H 2.36 -3.00 4.40
C 1.36 -2.98 2.48
H -5.70 -0.34 -0.96
H 3.94 -0.20 1.21
H -3.49 0.57 -0.19
C 1.73 -0.35 -0.39
C -2.28 0.61 -2.52
H 1.99 -3.77 2.07
S 3.65 -1.56 3.08
C 0.97 -1.99 1.38
H 1.47 -1.51 4.06
C 1.96 1.56 1.19
N -1.47 1.20 -1.65
H 0.46 -3.45 2.87
H -5.93 1.13 0.00
H -0.85 2.82 -0.31
H 2.87 1.91 0.68
C -5.52 0.74 -0.93
H 2.81 -2.08 0.29
N 0.38 0.81 -3.10
H 2.79 1.04 2.99
H 0.31 -1.23 1.81
H 1.46 2.42 1.63
O -3.58 0.50 -2.26
H -2.49 -0.39 -4.42
N 2.26 0.60 2.25
C 0.71 1.91 -0.95
C -4.05 1.03 -1.01

Frequencies (harmonic, cm-1): 14, 29, 50, 71, 79, 108, 112, 129, 143, 176, 211, 220, 235, 261, 263, 288, 306, 317, 336, 340, 361, 386, 416, 419, 442, 464, 471, 496, 562, 584, 633, 654, 685, 692, 718, 776, 787, 803, 815, 822, 826, 850, 857, 903, 913, 921, 938, 957, 986, 1003, 1006, 1024, 1031, 1051, 1074, 1078, 1086, 1096, 1103, 1109, 1133, 1145, 1149, 1151, 1161, 1188, 1200, 1234, 1241, 1244, 1255, 1268, 1276, 1298, 1304, 1310, 1323, 1328, 1332, 1345, 1367, 1373, 1377, 1384, 1397, 1401, 1403, 1411, 1417, 1431, 1454, 1467, 1474, 1483, 1485, 1492, 1495, 1502, 1508, 1510, 1530, 1619, 1635, 2921, 2936, 3015, 3023, 3032, 3036, 3038, 3054, 3054, 3061, 3070, 3071, 3087, 3089, 3106, 3113, 3116, 3136, 3143, 3185, 3231, 3528, 3772
Zero-point energy: 10.278 eV
Entropy at 298.15 K (vibrations below 60 cm^-1 counted as 60): 600.5 J/(mol K)
Rotational constants (GHz): 0.486, 0.141, 0.132

**CCOc1ccnc(CC(=O)c2cncc(N)c2C)c1S, C15H17N3O2S**

38
CCOc1ccnc(CC(=O)c2cncc(N)c2C)c1S
C 2.67 -0.85 0.19
C -3.25 3.87 0.22
O 3.56 -0.83 1.01
N 1.09 0.26 -2.77
C 1.51 -1.78 0.31
H 3.21 -0.48 -1.84
C -0.49 -3.60 0.33
H 0.09 2.50 1.24
C 1.40 -1.52 2.86
H -4.24 4.21 -0.09
C 0.65 1.43 -0.72
H -0.12 -3.42 3.55
H 2.00 -2.23 3.43
H 1.41 -2.11 -1.82
H -0.34 0.39 -4.24
C -0.58 1.88 -1.22
H -2.49 3.65 -1.79
H -3.21 2.18 -1.12
H 3.43 0.88 -0.74
H -1.23 -4.28 2.67
C 1.44 0.61 -1.53
C -0.07 -3.06 1.55
C 0.97 -2.12 1.55
H 2.00 -0.63 2.72
C 1.00 -2.37 -0.85
C -2.61 3.06 -0.88
H -1.89 1.80 -2.95
H 0.52 -1.26 3.45
N -0.71 -3.42 2.74
H -1.29 -4.33 0.33
C -0.08 0.70 -3.24
N 0.02 -3.27 -0.85
C -0.95 1.49 -2.51
O -1.33 2.65 -0.41
H -3.36 3.28 1.12
S 1.22 1.87 0.88
C 2.75 0.08 -1.02
H -2.64 4.75 0.45

Frequencies (harmonic, cm-1): 17, 27, 47, 58, 84, 97, 114, 128, 136, 140, 186, 189, 207, 236, 247, 255, 265, 286, 307, 314, 318, 347, 359, 406, 432, 460, 472, 500, 520, 537, 553, 565, 610, 630, 648, 662, 685, 716, 753, 779, 815, 823, 829, 846, 887, 899, 908, 928, 937, 955, 968, 1024, 1041, 1055, 1076, 1097, 1115, 1146, 1153, 1180, 1189, 1191, 1216, 1243, 1267, 1280, 1291, 1313, 1319, 1323, 1339, 1346, 1405, 1417, 1432, 1449, 1454, 1464, 1487, 1494, 1495, 1497, 1510, 1528, 1531, 1609, 1617, 1620, 1631, 1666, 1737, 2723, 3029, 3029, 3052, 3054, 3076, 3088, 3106, 3137, 3140, 3141, 3180, 3180, 3187, 3229, 3561, 3662
Zero-point energy: 8.178 eV
Entropy at 298.15 K (vibrations below 60 cm^-1 counted as 60): 616.2 J/(mol K)
Rotational constants (GHz): 0.390, 0.204, 0.193

**CCOc1ccnc(C[C@@H](O)c2nncc3ccccc23)c1, C17H17N3O2**

39
CCOc1ccnc(C[C@@H](O)c2nncc3ccccc23)c1
H -0.03 -0.90 -2.72
H -2.98 -2.08 2.78
C 1.81 1.80 1.36
C -3.16 -0.91 0.46
H -2.04 -0.35 4.32
C 4.12 2.99 -1.31
C 0.12 -2.31 -0.79
H -1.46 -1.91 1.36
C -2.38 -0.06 3.32
H -2.83 0.92 3.38
C -1.23 -1.65 -0.74
C 2.36 0.87 -0.79
O 0.94 -0.95 -2.64
H 1.90 2.58 2.11
O -3.93 -0.71 1.55
C 3.95 1.94 -2.25
C 1.47 -0.18 -0.40
C -3.39 -1.07 2.83
H 0.08 -3.15 -1.48
H 3.54 3.76 0.60
C -1.93 -1.55 0.46
H 2.94 0.12 -2.73
N 0.86 -0.21 0.76
H -4.26 -1.09 3.48
C -3.66 -0.42 -0.75
H 4.80 3.80 -1.53
H -4.62 0.07 -0.77
C 3.42 2.97 -0.13
C 1.22 -1.37 -1.32
N 1.02 0.81 1.67
C -2.89 -0.57 -1.88
N -1.69 -1.17 -1.90
C 3.09 0.90 -2.00
C 2.54 1.90 0.15
H 2.15 -1.94 -1.36
H 0.39 -2.67 0.20
H 4.51 1.97 -3.17
H -1.50 -0.00 2.68
H -3.25 -0.19 -2.83

Frequencies (harmonic, cm-1): 22, 26, 47, 70, 92, 98, 141, 160, 170, 200, 210, 225, 232, 268, 328, 342, 361, 394, 408, 447, 454, 464, 486, 504, 510, 548, 559, 571, 586, 638, 664, 677, 699, 741, 751, 771, 802, 817, 823, 841, 848, 870, 878, 889, 906, 921, 943, 974, 984, 985, 988, 1006, 1012, 1019, 1048, 1083, 1087, 1108, 1118, 1122, 1167, 1185, 1193, 1207, 1234, 1245, 1271, 1278, 1296, 1313, 1326, 1333, 1345, 1359, 1376, 1394, 1398, 1406, 1426, 1439, 1459, 1468, 1475, 1496, 1512, 1515, 1526, 1532, 1533, 1597, 1616, 1627, 1651, 1665, 3017, 3046, 3054, 3061, 3116, 3125, 3132, 3140, 3163, 3180, 3181, 3192, 3205, 3218, 3233, 3238, 3523
Zero-point energy: 8.593 eV
Entropy at 298.15 K (vibrations below 60 cm^-1 counted as 60): 572.4 J/(mol K)
Rotational constants (GHz): 0.514, 0.186, 0.155

**CCOc1ccnc(O[C@@H](NCc2ccccc2)[C@@H]2CCCN2)n1, C18H24N4O2**

48
CCOc1ccnc(O[C@@H](NCc2ccccc2)[C@@H]2CCCN2)n1
H 3.23 1.50 3.30
H 1.54 0.94 -4.46
H 0.05 2.22 -2.35
C -2.02 1.39 0.14
H 2.32 -1.23 -1.41
N -0.44 1.57 -1.75
H 3.43 -1.02 -4.22
C -3.96 -0.08 1.53
H -2.46 -2.32 3.49
C 1.07 -0.03 -2.74
N 2.48 1.30 1.40
H 0.24 -0.41 -3.33
C -3.09 0.76 2.22
H -1.39 -3.73 3.35
H -2.80 0.45 -1.61
C 0.79 -0.60 2.40
H -1.52 3.13 -0.97
H 1.70 -0.21 4.33
C -2.13 1.49 1.53
N 0.76 -0.33 1.11
H 1.80 -2.10 -2.85
O -0.04 -1.51 2.90
N 1.73 1.06 -3.48
H 3.73 1.39 -4.04
C 3.39 -0.62 -3.20
H -4.70 -0.65 2.07
H -0.38 -2.74 1.27
H -0.25 2.58 0.11
H 3.43 1.34 -2.30
H -1.47 -1.36 1.41
C -1.91 -2.96 2.79
H -3.16 0.85 3.30
H -1.45 2.13 2.07
C -1.02 2.24 -0.60
C 3.17 0.89 -3.25
H -4.51 -0.86 -0.39
C 2.13 -1.13 -2.48
C 0.45 0.50 -1.45
C 2.51 0.97 2.70
H -0.06 -0.29 -0.91
C -2.89 0.54 -0.54
C 1.59 0.63 0.68
O 1.55 0.97 -0.61
C -3.85 -0.20 0.15
H -2.63 -3.44 2.13
C -0.95 -2.13 1.97
C 1.68 0.03 3.28
H 4.31 -0.91 -2.69

Frequencies (harmonic, cm-1): 12, 28, 35, 55, 61, 68, 73, 76, 84, 142, 149, 176, 180, 200, 220, 225, 267, 271, 288, 322, 340, 355, 412, 441, 445, 463, 470, 493, 546, 579, 596, 621, 627, 640, 692, 704, 711, 724, 747, 786, 797, 803, 820, 822, 829, 844, 865, 867, 888, 905, 926, 928, 936, 954, 957, 993, 1000, 1002, 1005, 1008, 1018, 1046, 1048, 1061, 1066, 1076, 1090, 1093, 1104, 1111, 1147, 1156, 1171, 1186, 1193, 1202, 1210, 1224, 1238, 1257, 1265, 1280, 1299, 1305, 1318, 1321, 1328, 1337, 1348, 1360, 1365, 1370, 1374, 1389, 1398, 1407, 1429, 1451, 1470, 1486, 1492, 1493, 1496, 1504, 1504, 1507, 1518, 1522, 1527, 1534, 1625, 1629, 1632, 1652, 2992, 3044, 3048, 3059, 3061, 3066, 3068, 3077, 3103, 3117, 3118, 3125, 3127, 3129, 3140, 3164, 3176, 3179, 3186, 3195, 3203, 3238, 3518, 3530
Zero-point energy: 11.144 eV
Entropy at 298.15 K (vibrations below 60 cm^-1 counted as 60): 646.3 J/(mol K)
Rotational constants (GHz): 0.337, 0.193, 0.158

**CCOc1ccnc(O[C@@H](NCc2ccccc2)[C@H]2CCCN2)n1, C18H24N4O2**

48
CCOc1ccnc(O[C@@H](NCc2ccccc2)[C@H]2CCCN2)n1
C -1.70 -1.24 -1.41
H 4.04 -3.24 4.77
O 0.40 -0.82 -0.24
O 2.21 -1.62 3.83
C 1.17 -1.24 3.07
H 3.21 -2.77 2.45
C 0.55 3.79 0.71
H 0.28 -0.52 -2.81
H 1.90 0.77 -1.49
H -1.81 -1.33 -4.31
C -2.98 -0.57 -1.94
C 0.21 -0.83 1.08
H -3.69 -0.37 -1.15
C 1.02 2.68 0.01
C -0.35 4.66 0.12
C 1.07 1.22 -2.04
H 1.71 2.00 0.48
C 0.59 2.44 -1.29
N -0.96 -0.47 1.57
H -0.72 5.52 0.66
N -1.24 -2.16 -2.47
N 1.30 -1.22 1.76
H 1.45 1.52 -3.02
H -2.00 -0.20 3.33
H -4.02 -2.38 -2.51
H -1.49 5.09 -1.66
N -0.02 0.28 -2.26
H 0.88 3.97 1.73
H -2.72 0.38 -2.42
C 4.41 -2.38 4.21
H -2.27 -3.01 -4.11
H -1.24 -3.11 -2.12
H 3.76 -1.11 2.57
C -0.79 4.42 -1.19
H -1.92 -1.79 -0.50
H 5.36 -2.65 3.74
C 3.42 -1.97 3.15
C -0.63 -0.21 -1.08
C -2.18 -2.06 -3.60
C -3.49 -1.56 -2.99
H -0.66 3.11 -2.89
H -0.08 -0.90 4.81
C -0.01 -0.88 3.73
C -0.32 3.31 -1.88
H 4.59 -1.56 4.90
H -1.06 0.61 -0.50
C -1.05 -0.50 2.92
H -4.16 -1.10 -3.72

Frequencies (harmonic, cm-1): 7, 23, 29, 32, 44, 55, 64, 71, 95, 108, 138, 146, 163, 216, 221, 244, 248, 265, 282, 299, 347, 358, 399, 412, 436, 461, 467, 493, 560, 579, 599, 628, 637, 642, 674, 695, 712, 728, 761, 784, 802, 807, 817, 819, 830, 838, 862, 882, 895, 898, 925, 933, 936, 944, 963, 989, 997, 1000, 1002, 1005, 1019, 1038, 1047, 1051, 1067, 1084, 1093, 1096, 1106, 1109, 1148, 1149, 1172, 1186, 1195, 1202, 1222, 1228, 1245, 1263, 1264, 1266, 1303, 1308, 1318, 1320, 1338, 1341, 1354, 1361, 1367, 1370, 1385, 1393, 1400, 1405, 1430, 1458, 1462, 1488, 1491, 1495, 1499, 1501, 1507, 1512, 1515, 1519, 1530, 1535, 1620, 1634, 1637, 1655, 3017, 3034, 3043, 3052, 3057, 3066, 3075, 3076, 3103, 3108, 3109, 3110, 3122, 3133, 3141, 3165, 3174, 3182, 3184, 3193, 3205, 3238, 3509, 3568
Zero-point energy: 11.136 eV
Entropy at 298.15 K (vibrations below 60 cm^-1 counted as 60): 656.1 J/(mol K)
Rotational constants (GHz): 0.275, 0.163, 0.123

**CCOc1ccnc(SCO)c1, C8H11NO2S**

23
CCOc1ccnc(SCO)c1
N 1.41 0.47 1.62
O -1.94 0.66 -0.81
S 2.63 -1.44 0.21
C 0.21 -0.33 -0.32
C 1.31 -0.33 0.56
O 4.15 -0.08 1.99
H -1.54 2.07 1.28
H 3.41 0.54 2.09
C 0.38 1.30 1.85
H -1.23 -0.01 -2.63
C -3.38 0.11 -2.60
H -4.20 -0.07 -1.90
H -3.42 1.15 -2.92
H 4.31 -2.07 1.72
C -0.83 0.55 -0.06
H 2.84 -1.56 2.57
H 0.20 -1.02 -1.15
H -3.52 -0.53 -3.47
H 0.48 1.94 2.72
C 3.54 -1.31 1.78
H -2.01 -1.24 -1.62
C -0.74 1.39 1.06
C -2.06 -0.20 -1.94

Frequencies (harmonic, cm-1): 37, 77, 110, 113, 146, 172, 219, 239, 264, 267, 359, 400, 444, 454, 481, 602, 624, 662, 698, 730, 742, 830, 837, 859, 888, 924, 974, 985, 1006, 1085, 1092, 1102, 1148, 1154, 1189, 1224, 1267, 1302, 1313, 1337, 1343, 1405, 1417, 1435, 1451, 1477, 1495, 1510, 1514, 1533, 1604, 1640, 3026, 3054, 3056, 3072, 3135, 3137, 3144, 3184, 3223, 3224, 3688
Zero-point energy: 5.029 eV
Entropy at 298.15 K (vibrations below 60 cm^-1 counted as 60): 453.3 J/(mol K)
Rotational constants (GHz): 1.962, 0.395, 0.335